Calculated reaction thermochemistry (gas phase, 298.15 K, from a machine-learned potential, ±2 kJ/mol)

{"reaction": "CSC1C=CCC=C1 + ClCl -> CSC1(Cl)C=CCC=C1 + Cl", "reaction_enthalpy_kj_per_mol": -122.5, "delta_g_kj_per_mol": -119.7}
{"reaction": "NC(=O)C=CC(=O)O + O -> NC(=O)C(O)CC(=O)O", "reaction_enthalpy_kj_per_mol": -59.1, "delta_g_kj_per_mol": -8.7}
{"reaction": "c1ncc(C2CC2)[nH]1 + [H][H] -> CCCc1cnc[nH]1", "reaction_enthalpy_kj_per_mol": -150.7, "delta_g_kj_per_mol": -118.2}
{"reaction": "C=CC(C)(C)C[N+](=O)[O-] + C -> C=CC(C)C[N+](=O)[O-] + CC", "reaction_enthalpy_kj_per_mol": 16.2, "delta_g_kj_per_mol": 8.4}
{"reaction": "NCC=CS + C -> CC=CS + CN", "reaction_enthalpy_kj_per_mol": 19.3, "delta_g_kj_per_mol": 8.8}
{"reaction": "COC1CSC1OC + ClCl -> COC1SC(Cl)C1OC + Cl", "reaction_enthalpy_kj_per_mol": -120.6, "delta_g_kj_per_mol": -118.4}
{"reaction": "CC(=O)CC(C)(N)O + [H][H] -> CC(O)CC(C)(N)O", "reaction_enthalpy_kj_per_mol": -54.6, "delta_g_kj_per_mol": -15.9}